## Calculated bond dissociation enthalpy by substituent (gas phase, 298.15 K, ±2 kJ/mol)

substituent,molecule,product,bond dissociation enthalpy (kJ/mol)
propynyl,CC#CCC(O)(O)OC,CC#C[CH]C(O)(O)OC + [H],382
4-cyanophenyl,COC(O)(O)Cc1ccc(C#N)cc1,COC(O)(O)[CH]c1ccc(C#N)cc1 + [H],384
ethynyl,C#CCC(O)(O)OC,C#C[CH]C(O)(O)OC + [H],384
formyl,COC(O)(O)CC=O,COC(O)(O)[CH]C=O + [H],397
acetamido,COC(O)(O)CNC(C)=O,COC(O)(O)[CH]NC(C)=O + [H],410
H,COC(C)(O)O,[CH2]C(O)(O)OC + [H],435

substituent,molecule,product,bond dissociation enthalpy (kJ/mol)
4-methylphenyl,CC(=O)Nc1cc(-c2ccc(C)cc2)on1,CC(=O)Nc1[c]c(-c2ccc(C)cc2)on1 + [H],509
phenyl,CC(=O)Nc1cc(-c2ccccc2)on1,CC(=O)Nc1[c]c(-c2ccccc2)on1 + [H],509
benzyl,CC(=O)Nc1cc(Cc2ccccc2)on1,CC(=O)Nc1[c]c(Cc2ccccc2)on1 + [H],511
acetamido,CC(=O)Nc1cc(NC(C)=O)on1,CC(=O)Nc1[c]c(NC(C)=O)on1 + [H],511
methoxycarbonyl,COC(=O)c1cc(NC(C)=O)no1,COC(=O)c1[c]c(NC(C)=O)no1 + [H],514
carboxy,CC(=O)Nc1cc(C(=O)O)on1,CC(=O)Nc1[c]c(C(=O)O)on1 + [H],515
acetyl,CC(=O)Nc1cc(C(C)=O)on1,CC(=O)Nc1[c]c(C(C)=O)on1 + [H],515
carbamoyl,CC(=O)Nc1cc(C(N)=O)on1,CC(=O)Nc1[c]c(C(N)=O)on1 + [H],516

substituent,molecule,product,bond dissociation enthalpy (kJ/mol)
amino,CN(CS(C)(=O)=O)C(=O)CN,C[N]C(=O)CN + [CH2]S(C)(=O)=O,390
tert-butyl,CN(CS(C)(=O)=O)C(=O)CC(C)(C)C,C[N]C(=O)CC(C)(C)C + [CH2]S(C)(=O)=O,391
methyl,CCC(=O)N(C)CS(C)(=O)=O,CCC(=O)[N]C + [CH2]S(C)(=O)=O,392
methylthio,CSCC(=O)N(C)CS(C)(=O)=O,C[N]C(=O)CSC + [CH2]S(C)(=O)=O,392
aminomethyl,CN(CS(C)(=O)=O)C(=O)CCN,C[N]C(=O)CCN + [CH2]S(C)(=O)=O,394
dimethylamino,CN(C)CC(=O)N(C)CS(C)(=O)=O,C[N]C(=O)CN(C)C + [CH2]S(C)(=O)=O,395
carbamoyl,CN(CS(C)(=O)=O)C(=O)CC(N)=O,C[N]C(=O)CC(N)=O + [CH2]S(C)(=O)=O,396
formyl,CN(CS(C)(=O)=O)C(=O)CC=O,C[N]C(=O)CC=O + [CH2]S(C)(=O)=O,396